Computed vibrations of COc1cncc(Cc2ccccc2)c1, C13H13NO (gas phase, harmonic):

Frequencies (harmonic, cm-1): 15, 19, 52, 97, 166, 187, 224, 254, 283, 309, 351, 410, 449, 462, 470, 547, 560, 577, 628, 644, 710, 719, 726, 778, 828, 860, 881, 908, 924, 936, 954, 984, 988, 1005, 1019, 1035, 1050, 1086, 1099, 1162, 1172, 1183, 1193, 1199, 1210, 1221, 1230, 1266, 1300, 1335, 1355, 1356, 1368, 1461, 1481, 1484, 1489, 1500, 1507, 1518, 1533, 1626, 1634, 1640, 1654, 3021, 3038, 3082, 3089, 3161, 3166, 3169, 3171, 3179, 3187, 3196, 3201, 3208
Zero-point energy: 6.270 eV
Entropy at 298.15 K (vibrations below 60 cm^-1 counted as 60): 469.8 J/(mol K)
Rotational constants (GHz): 1.010, 0.373, 0.313